**Computed bond dissociation enthalpy by substituent (gas phase, 298.15 K, ±0.4 kcal/mol)**

substituent: molecule, product, bond dissociation enthalpy (kcal/mol)
- H: CC(=O)OCF, CC([O])=O + [CH2]F, 93.6
- ethyl: CCCC(=O)OCF, CCCC([O])=O + [CH2]F, 93.9
- ethynyl: C#CCC(=O)OCF, C#CCC([O])=O + [CH2]F, 94.0
- methoxy: COCC(=O)OCF, COCC([O])=O + [CH2]F, 94.9
- formyl: O=CCC(=O)OCF, [O]C(=O)CC=O + [CH2]F, 95.1
- nitro: O=C(C[N+](=O)[O-])OCF, [O]C(=O)C[N+](=O)[O-] + [CH2]F, 96.4
- nitroamino: O=C(CN[N+](=O)[O-])OCF, [O]C(=O)CN[N+](=O)[O-] + [CH2]F, 96.6
- sulfooxy: O=C(COS(=O)(=O)O)OCF, [O]C(=O)COS(=O)(=O)O + [CH2]F, 99.2